Conformers of C[Si](C)(C)[C@@H]1CC[C@H](S(C)(=O)=O)OC1 (computed, isolated molecules, atoms numbered as in the SMILES, hydrogens last, ±0.4 kJ/mol)

conformer: shape, relative energy (kJ/mol)
- 1: C1-Si2-C5-C6 62°; C7-C8-S9-C10 178°; Si2 on C5 equatorial; S9 on C8 axial, 0.0
- 2: C1-Si2-C5-C6 52°; C7-C8-S9-C10 -180°, 11.1
- 3: C1-Si2-C5-C6 63°; C7-C8-S9-C10 79°; Si2 on C5 equatorial; S9 on C8 axial, 17.2